**Computed geometry (gas phase, Å, at the energy minimum)**

OCC[C@@H]1C[C@H]1/C=C\c1ccc(Cl)cc1, C13H15ClO

30
OCC[C@@H]1C[C@H]1/C=C\c1ccc(Cl)cc1
O 1.33 0.46 -2.16
C 2.67 0.85 -1.89
C 3.04 0.38 -0.50
C 2.25 1.05 0.59
C 2.21 0.45 1.96
C 0.97 0.41 1.09
C -0.16 1.27 1.47
C -1.47 1.05 1.24
C -2.07 -0.08 0.51
C -3.27 -0.62 0.97
C -3.88 -1.69 0.33
C -3.28 -2.22 -0.80
Cl -4.02 -3.56 -1.61
C -2.09 -1.69 -1.30
C -1.49 -0.63 -0.64
H 1.08 0.79 -3.03
H 3.35 0.41 -2.62
H 2.77 1.94 -1.95
H 2.91 -0.70 -0.44
H 4.11 0.58 -0.35
H 2.23 2.13 0.55
H 2.74 -0.48 2.11
H 2.20 1.11 2.81
H 0.73 -0.55 0.66
H 0.10 2.16 2.03
H -2.17 1.76 1.66
H -3.74 -0.19 1.85
H -4.81 -2.11 0.69
H -1.65 -2.11 -2.19
H -0.58 -0.20 -1.04

Rotational constants (GHz): 0.914, 0.252, 0.213

Cc1ccc(CC(=N)OCCF)cc1, C11H14FNO

28
Cc1ccc(CC(=N)OCCF)cc1
C -1.42 -1.64 4.28
C -1.04 -1.40 2.84
C -2.01 -1.17 1.87
C -1.67 -0.99 0.54
C -0.33 -1.03 0.14
C 0.04 -0.79 -1.30
C 0.25 0.67 -1.62
N 0.17 1.68 -0.86
O 0.57 0.80 -2.93
C 0.82 2.13 -3.39
C 2.20 2.60 -3.05
F 3.14 1.86 -3.74
C 0.64 -1.25 1.10
C 0.30 -1.44 2.44
H -1.72 -2.68 4.43
H -2.26 -1.01 4.57
H -0.59 -1.43 4.94
H -3.05 -1.14 2.17
H -2.44 -0.81 -0.20
H 0.96 -1.31 -1.55
H -0.73 -1.16 -1.97
H -0.09 1.37 0.08
H 0.70 2.08 -4.47
H 0.08 2.81 -2.96
H 2.31 3.65 -3.34
H 2.40 2.50 -1.99
H 1.68 -1.28 0.81
H 1.07 -1.61 3.17

Rotational constants (GHz): 2.071, 0.255, 0.247

CC(C)C(=N)Cc1ccc(Cl)cc1, C11H14ClN

27
CC(C)C(=N)Cc1ccc(Cl)cc1
C 1.46 1.16 2.21
C 1.48 0.29 0.96
C 2.87 -0.31 0.75
C 1.04 1.04 -0.29
N 1.03 2.30 -0.44
C 0.55 0.18 -1.43
C -0.84 -0.34 -1.15
C -1.10 -1.70 -1.02
C -2.38 -2.17 -0.75
C -3.41 -1.25 -0.61
Cl -5.01 -1.82 -0.27
C -3.18 0.11 -0.73
C -1.90 0.56 -1.00
H 2.20 1.95 2.15
H 0.48 1.61 2.37
H 1.70 0.56 3.09
H 0.77 -0.53 1.10
H 3.60 0.49 0.61
H 3.16 -0.90 1.62
H 2.91 -0.96 -0.13
H 1.34 2.77 0.40
H 1.22 -0.66 -1.59
H 0.55 0.80 -2.33
H -0.29 -2.41 -1.14
H -2.58 -3.22 -0.66
H -4.00 0.81 -0.61
H -1.70 1.62 -1.08

Rotational constants (GHz): 1.525, 0.306, 0.301